## Conformers, computed (isolated molecules, atoms numbered as in the SMILES, hydrogens last, machine-learned potential, ±0.4 kJ/mol)

### CCC/C=C\c1cccc(NC(C)=O)c1

| conformer | shape | ΔE (kJ/mol) |
| --- | --- | --- |
| 1 | C1-C2-C3-C4 -179°; C2-C3-C4-C5 -107°; C4-C5-C6-C7 -145°; C9-C10-N11-C12 170°; C10-N11-C12-C13 179° | 0.00 |
| 2 | C1-C2-C3-C4 -180°; C2-C3-C4-C5 145°; C4-C5-C6-C7 -148°; C9-C10-N11-C12 168°; C10-N11-C12-C13 -180° | 4.03 |
| 3 | C1-C2-C3-C4 -66°; C2-C3-C4-C5 131°; C4-C5-C6-C7 -139°; C9-C10-N11-C12 -3°; C10-N11-C12-C13 -179° | 5.73 |
| 4 | C1-C2-C3-C4 177°; C2-C3-C4-C5 130°; C4-C5-C6-C7 42°; C9-C10-N11-C12 -4°; C10-N11-C12-C13 -177° | 6.08 |
| 5 | C1-C2-C3-C4 66°; C2-C3-C4-C5 -134°; C4-C5-C6-C7 -39°; C9-C10-N11-C12 -175°; C10-N11-C12-C13 178° | 6.10 |

### Brc1cnn(CCc2nnsn2)n1

| conformer | shape | ΔE (kJ/mol) |
| --- | --- | --- |
| 1 | N4-N5-C6-C7 78°; N5-C6-C7-C8 58°; C6-C7-C8-N9 77° | 0.00 |
| 2 | N4-N5-C6-C7 95°; N5-C6-C7-C8 -60°; C6-C7-C8-N9 -75° | 0.67 |
| 3 | N4-N5-C6-C7 -87°; N5-C6-C7-C8 179°; C6-C7-C8-N9 -87° | 5.66 |
| 4 | N4-N5-C6-C7 -88°; N5-C6-C7-C8 180°; C6-C7-C8-N9 87° | 5.73 |

### C=C[C@H](N)OC#N

| conformer | shape | ΔE (kJ/mol) |
| --- | --- | --- |
| 1 | C1-C2-C3-N4 -15°; C2-C3-N4-H12 -56°; C2-C3-O5-C6 73° | 0.00 |
| 2 | C1-C2-C3-N4 132°; C2-C3-N4-H12 -55°; C2-C3-O5-C6 78° | 2.67 |
| 3 | C1-C2-C3-N4 -18°; C2-C3-N4-H12 178°; C2-C3-O5-C6 -69° | 4.76 |
| 4 | C1-C2-C3-N4 -139°; C2-C3-N4-H12 144°; C2-C3-O5-C6 -71° | 17.46 |
| 5 | C1-C2-C3-N4 31°; C2-C3-N4-H12 28°; C2-C3-O5-C6 65° | 20.64 |

### CC(C)[C@H](C=O)/C=C\Oc1ccccc1

| conformer | shape | ΔE (kJ/mol) |
| --- | --- | --- |
| 1 | C1-C2-C4-C5 69°; C2-C4-C5-O6 -119°; C2-C4-C7-C8 -98°; C7-C8-O9-C10 -149°; C8-O9-C10-C11 30° | 0.00 |
| 2 | C1-C2-C4-C5 173°; C2-C4-C5-O6 -18°; C2-C4-C7-C8 -135°; C7-C8-O9-C10 -155°; C8-O9-C10-C11 27° | 1.97 |
| 3 | C1-C2-C4-C5 71°; C2-C4-C5-O6 6°; C2-C4-C7-C8 -111°; C7-C8-O9-C10 -151°; C8-O9-C10-C11 28° | 2.31 |
| 4 | C1-C2-C4-C5 69°; C2-C4-C5-O6 15°; C2-C4-C7-C8 90°; C7-C8-O9-C10 -146°; C8-O9-C10-C11 -160° | 2.36 |
| 5 | C1-C2-C4-C5 179°; C2-C4-C5-O6 119°; C2-C4-C7-C8 -137°; C7-C8-O9-C10 154°; C8-O9-C10-C11 -31° | 4.30 |